Reaction energies, calculated (gas phase, 298.15 K, from a machine-learned potential, ±0.7 kcal/mol)

| reaction | ΔH (kcal/mol) |
| --- | --- |
| NC(=O)c1ncccc1O + methane, C = Cc1ncccc1O + formamide, NC=O | 18.5 |
| 3-aminomethylpyridine, NCc1cccnc1 + nitric acid, O[N+](=O)[O-] = NCc1ccc([N+](=O)[O-])nc1 + water, O | -29.2 |
| NCc1cccnc1-c1ccccc1 + chlorine, ClCl = NCc1c(Cl)ccnc1-c1ccccc1 + hydrogen chloride, Cl | -29.9 |
| NCc1cccnc1C=O + chlorine, ClCl = NCc1c(Cl)ccnc1C=O + hydrogen chloride, Cl | -28.0 |
| NCc1cccnc1N[N+](=O)[O-] + nitric acid, O[N+](=O)[O-] = NCc1c([N+](=O)[O-])ccnc1N[N+](=O)[O-] + water, O | -23.9 |
| NCc1ncccc1C(=O)O + chlorine, ClCl = NCc1nccc(Cl)c1C(=O)O + hydrogen chloride, Cl | -24.9 |